Tautomeric equilibria (computed, isolated molecules, 298.15 K, machine-learned potential, ±3 kJ/mol)

| tautomer A | tautomer B | ΔH (A to B) (kJ/mol) | ΔG (A to B) (kJ/mol) | B at equilibrium (%) |
| --- | --- | --- | --- | --- |
| C=C(O)OCNS(=O)(=O)CC(F)(F)F | CC(=O)OCNS(=O)(=O)CC(F)(F)F | -107.5 | -110.2 | >99 |